Calculated deprotonation enthalpies (gas phase, 298.15 K, ±0.5 kcal/mol)

NNc1ccc(F)cc1

ion formed: atom | deprotonation enthalpy (kcal/mol)
- N[N-]c1ccc(F)cc1: N | 361.1
- [NH-]Nc1ccc(F)cc1: N | 378.5

NNc1ccc(NS(=O)(=O)C23NCSCC2CCCCO3)cc1

- NNc1ccc([N-]S(=O)(=O)C23NCSCC2CCCCO3)cc1: N | 333.1
- N[N-]c1ccc(NS(=O)(=O)C23NCSCC2CCCCO3)cc1: N | 349.4
- [NH-]Nc1ccc(NS(=O)(=O)C23NCSCC2CCCCO3)cc1: N | 369.3

NNc1ccc(S)nc1

- NNc1ccc([S-])nc1: S | 339.9
- N[N-]c1ccc(S)nc1: N | 352.1

NNc1ccc[nH]1

- NNc1ccc[n-]1: N | 351.8
- N[N-]c1ccc[nH]1: N | 367.2
- [NH-]Nc1ccc[nH]1: N | 377.6

NNc1cccc(Cl)c1

- N[N-]c1cccc(Cl)c1: N | 355.4
- [NH-]Nc1cccc(Cl)c1: N | 374.9

NNc1cccc(F)c1

- N[N-]c1cccc(F)c1: N | 357.3
- [NH-]Nc1cccc(F)c1: N | 376.3

NNc1cccc(S(=O)(=O)c2cnccn2)c1

- N[N-]c1cccc(S(=O)(=O)c2cnccn2)c1: N | 348.6
- [NH-]Nc1cccc(S(=O)(=O)c2cnccn2)c1: N | 367.3

NNc1ccccc1Br

- N[N-]c1ccccc1Br: N | 357.0
- [NH-]Nc1ccccc1Br: N | 374.7

NNc1ccccc1Cl

- N[N-]c1ccccc1Cl: N | 358.1
- [NH-]Nc1ccccc1Cl: N | 375.3

NNc1ccccc1F

- N[N-]c1ccccc1F: N | 360.7
- [NH-]Nc1ccccc1F: N | 377.5

NNc1ccccc1NC(=O)c1ccccc1

- NNc1ccccc1[N-]C(=O)c1ccccc1: N | 338.6
- N[N-]c1ccccc1NC(=O)c1ccccc1: N | 348.0